Effects of one substituent, calculated (isolated molecules, 298.15 K, ±0.5 kcal/mol)

**Addition of hydrogen cyanide to the carbonyl group with C#N**

substituent	molecule	product	reaction enthalpy (kcal/mol)
aminomethyl	NCCC(CN)CC=O	N#CC(O)CC(CN)CCN	-17.9
amino	NCCC(N)CC=O	N#CC(O)CC(N)CCN	-17.1
acetamido	CC(=O)NC(CC=O)CCN	CC(=O)NC(CCN)CC(O)C#N	-14.3
trifluoromethyl	NCCC(CC=O)C(F)(F)F	N#CC(O)CC(CCN)C(F)(F)F	-14.3
4-fluorophenyl	NCCC(CC=O)c1ccc(F)cc1	N#CC(O)CC(CCN)c1ccc(F)cc1	-13.9
H	NCCCCC=O	N#CC(O)CCCCN	-12.9
dihydroxyboryl	NCCC(CC=O)B(O)O	N#CC(O)CC(CCN)B(O)O	-12.4

**Bond dissociation enthalpy**

substituent	molecule	product	bond dissociation enthalpy (kcal/mol)
acetamido	COC(=O)C(N)NC(C)=O	[CH3] + CC(=O)NC(N)C([O])=O	87.3
phenyl	COC(=O)C(N)c1ccccc1	[CH3] + NC(C([O])=O)c1ccccc1	87.9
methoxy	COC(=O)C(N)OC	[CH3] + COC(N)C([O])=O	88.5
acetoxy	COC(=O)C(N)OC(C)=O	[CH3] + CC(=O)OC(N)C([O])=O	88.6
carbamoyl	COC(=O)C(N)C(N)=O	[CH3] + NC(=O)C(N)C([O])=O	88.9
carboxy	COC(=O)C(N)C(=O)O	[CH3] + NC(C([O])=O)C(=O)O	89.6
trifluoromethyl	COC(=O)C(N)C(F)(F)F	[CH3] + NC(C([O])=O)C(F)(F)F	90.0
fluoro	COC(=O)C(N)F	[CH3] + NC(F)C([O])=O	90.5
methylsulfonyl	COC(=O)C(N)S(C)(=O)=O	[CH3] + CS(=O)(=O)C(N)C([O])=O	90.8
chloro	COC(=O)C(N)Cl	[CH3] + NC(Cl)C([O])=O	91.0
bromo	COC(=O)C(N)Br	[CH3] + NC(Br)C([O])=O	91.1
nitro	COC(=O)C(N)[N+](=O)[O-]	[CH3] + NC(C([O])=O)[N+](=O)[O-]	92.1

substituent	molecule	product	bond dissociation enthalpy (kcal/mol)
cyclopropyl	CP(C)CC(CO)C1CC1	CP(C)C[CH]C1CC1 + [CH2]O	82.3
cyclobutyl	CP(C)CC(CO)C1CCC1	CP(C)C[CH]C1CCC1 + [CH2]O	83.3
isopropyl	CC(C)C(CO)CP(C)C	CC(C)[CH]CP(C)C + [CH2]O	83.6
allyl	C=CCC(CO)CP(C)C	C=CC[CH]CP(C)C + [CH2]O	84.0
methylsulfonyl	CP(C)CC(CO)S(C)(=O)=O	CP(C)C[CH]S(C)(=O)=O + [CH2]O	85.3
H	CP(C)CCCO	[CH2]CP(C)C + [CH2]O	86.0
aminomethyl	CP(C)CC(CN)CO	CP(C)C[CH]CN + [CH2]O	86.6